# Enthalpies of homolysis of O=C(O)CC(C(=O)NCC1CC1)[N+](=O)[O-] (computed, gas phase, 298.15 K, some bonds left out, ±0.03 eV)

bond: radicals formed; enthalpy of homolysis (eV)
- C-C: [CH2]C(=O)O + O=C([CH][N+](=O)[O-])NCC1CC1; 3.598
- C-C: O=C(O)C[CH][N+](=O)[O-] + O=[C]NCC1CC1; 3.698
- C-H: O=C(O)CC(C(=O)N[CH]C1CC1)[N+](=O)[O-] + [H]; 3.977
- C-C: [CH2]NC(=O)C(CC(=O)O)[N+](=O)[O-] + [CH]1CC1; 4.015
- C-H: O=C(O)C[C](C(=O)NCC1CC1)[N+](=O)[O-] + [H]; 4.072
- C-C: O=[C]O + [CH2]C(C(=O)NCC1CC1)[N+](=O)[O-]; 4.077
- C-H: O=C(O)[CH]C(C(=O)NCC1CC1)[N+](=O)[O-] + [H]; 4.215
- C-N: [NH]C(=O)C(CC(=O)O)[N+](=O)[O-] + [CH2]C1CC1; 4.249
- C-N: O=[C]C(CC(=O)O)[N+](=O)[O-] + [NH]CC1CC1; 4.409
- C-H: O=C(O)CC(C(=O)NC[C]1CC1)[N+](=O)[O-] + [H]; 4.619
- C-H: O=C(O)CC(C(=O)NCC1[CH]C1)[N+](=O)[O-] + [H]; 4.727
- N-H: O=C(O)CC(C(=O)[N]CC1CC1)[N+](=O)[O-] + [H]; 4.750
- C-O: O=[C]CC(C(=O)NCC1CC1)[N+](=O)[O-] + [OH]; 4.804
- O-H: [O]C(=O)CC(C(=O)NCC1CC1)[N+](=O)[O-] + [H]; 4.833